Heats of reaction, computed (gas phase, 298.15 K, ±4 kJ/mol)

reaction: type | reaction enthalpy (kJ/mol)
NC(=O)C(CCCl)Cc1ccccc1 + ClCl -> NC(=O)C(CCCl)Cc1ccccc1Cl + Cl: chlorination of the aromatic ring | -128